Calculated geometry and vibrations (isolated molecules, Å, at the energy minimum)

**CS[C@@]1(CN)CCO[C@@H]2[C@H](C)CC[C@](C)(O)[C@@H]21, C13H25NO2S**

Frequencies (harmonic, cm-1): 81, 91, 104, 116, 166, 169, 188, 198, 212, 214, 232, 247, 256, 269, 282, 297, 321, 338, 345, 377, 391, 393, 406, 444, 470, 490, 523, 536, 565, 593, 620, 685, 702, 744, 798, 809, 820, 870, 885, 898, 930, 940, 947, 961, 972, 976, 983, 1005, 1012, 1042, 1049, 1061, 1071, 1096, 1110, 1115, 1135, 1148, 1157, 1190, 1201, 1219, 1223, 1237, 1264, 1284, 1298, 1299, 1324, 1333, 1341, 1356, 1360, 1370, 1388, 1392, 1394, 1411, 1415, 1417, 1431, 1434, 1437, 1473, 1477, 1482, 1497, 1498, 1501, 1504, 1507, 1511, 1513, 1537, 1656, 2998, 3003, 3005, 3006, 3020, 3028, 3035, 3037, 3042, 3053, 3068, 3071, 3078, 3085, 3101, 3106, 3120, 3125, 3126, 3129, 3138, 3188, 3501, 3598, 3742
Zero-point energy: 990 kJ/mol
Entropy at 298.15 K (vibrations below 60 cm^-1 counted as 60): 541.1 J/(mol K)
Rotational constants (GHz): 0.592, 0.402, 0.308

42
C13H25NO2S
C -2.9355 0.2156 -2.7953
S -1.3507 -0.5032 -2.3392
C -0.6994 0.6579 -1.0530
C -0.2446 1.9093 -1.8283
N -0.1689 3.1100 -1.0010
C -1.7786 1.0485 -0.0359
C -2.1805 -0.0810 0.8853
O -1.0253 -0.6501 1.4871
C -0.2305 -1.2801 0.4787
C 0.7275 -2.2373 1.1659
C -0.0231 -3.2873 1.9710
C 1.7182 -1.4527 2.0064
C 2.4654 -0.4788 1.1183
C 1.5739 0.5314 0.3752
C 2.5265 1.3276 -0.5108
O 1.0189 1.4560 1.3157
C 0.4436 -0.2049 -0.4011
H -3.2586 -0.3285 -3.6802
H -3.6798 0.0864 -2.0131
H -2.8462 1.2699 -3.0503
H -0.9900 2.1113 -2.5980
H 0.6783 1.6518 -2.3592
H 0.2128 3.8783 -1.5347
H 0.4142 2.9664 -0.1863
H -2.6507 1.4486 -0.5549
H -1.3909 1.8683 0.5641
H -2.8071 0.2866 1.6960
H -2.7258 -0.8654 0.3488
H -0.9019 -1.8666 -0.1556
H 1.2844 -2.7383 0.3652
H -0.5802 -2.8194 2.7808
H 0.6740 -4.0050 2.4030
H -0.7296 -3.8345 1.3457
H 2.4213 -2.1301 2.4941
H 1.1861 -0.9252 2.8019
H 3.0349 -1.0443 0.3740
H 3.1812 0.1080 1.6956
H 2.9490 0.6810 -1.2790
H 2.0623 2.1805 -0.9891
H 3.3421 1.6981 0.1099
H 0.3374 0.9768 1.8029
H 0.9459 -0.7356 -1.2203

**CS[C@@]1(CN)CCO[C@@H]2[C@H]1[C@](C)(O)CC[C@@H]2C, C13H25NO2S**

Frequencies (harmonic, cm-1): 45, 70, 83, 121, 128, 157, 176, 204, 206, 217, 219, 240, 251, 262, 270, 288, 307, 317, 323, 346, 363, 383, 394, 459, 469, 501, 502, 530, 550, 568, 620, 669, 709, 739, 780, 807, 828, 851, 884, 910, 937, 944, 951, 959, 963, 971, 976, 978, 1014, 1032, 1046, 1059, 1077, 1109, 1114, 1131, 1140, 1155, 1166, 1175, 1190, 1208, 1224, 1233, 1264, 1290, 1302, 1310, 1333, 1341, 1348, 1357, 1373, 1379, 1380, 1387, 1394, 1398, 1410, 1412, 1419, 1422, 1425, 1471, 1476, 1484, 1492, 1496, 1498, 1500, 1509, 1511, 1514, 1515, 1665, 2958, 2983, 2998, 3021, 3024, 3033, 3043, 3044, 3046, 3049, 3056, 3085, 3098, 3100, 3102, 3103, 3112, 3113, 3128, 3141, 3151, 3166, 3495, 3592, 3748
Zero-point energy: 987 kJ/mol
Entropy at 298.15 K (vibrations below 60 cm^-1 counted as 60): 555.0 J/(mol K)
Rotational constants (GHz): 0.650, 0.362, 0.309

42
C13H25NO2S
C -4.1092 -0.0141 -0.4428
S -2.6999 0.5654 0.5210
C -1.2954 -0.4327 -0.1435
C -1.5823 -1.9143 0.2132
N -1.7392 -2.2547 1.6139
C -1.2819 -0.2801 -1.6719
C -0.0389 -0.8718 -2.3070
O 1.1198 -0.3301 -1.7217
C 1.1926 -0.6491 -0.3436
C 0.0660 0.0177 0.4882
C 0.2897 1.5429 0.7598
C -0.3932 2.0066 2.0539
O -0.1484 2.3434 -0.3357
C 1.7721 1.8877 0.9614
C 2.7442 1.2327 0.0041
C 2.5931 -0.2746 0.1118
C 3.6535 -1.0325 -0.6722
H -4.3033 -1.0725 -0.2896
H -3.9982 0.2023 -1.5012
H -4.9551 0.5519 -0.0579
H -0.7953 -2.5455 -0.1974
H -2.4937 -2.2019 -0.3138
H -2.3309 -1.5719 2.0722
H -0.8513 -2.2555 2.0950
H -2.1598 -0.7737 -2.0937
H -1.3252 0.7754 -1.9357
H -0.0239 -1.9655 -2.2168
H -0.0021 -0.6211 -3.3656
H 1.0842 -1.7387 -0.2422
H 0.1227 -0.4537 1.4754
H -0.1009 1.3710 2.8901
H -1.4758 2.0162 1.9949
H -0.0617 3.0235 2.2651
H -1.1111 2.2936 -0.3484
H 1.8326 2.9752 0.9086
H 2.0476 1.5994 1.9800
H 2.5510 1.5440 -1.0229
H 3.7648 1.5284 0.2548
H 2.6704 -0.5543 1.1695
H 3.6348 -0.7417 -1.7206
H 3.4934 -2.1104 -0.6164
H 4.6443 -0.8170 -0.2723

**CS[C@@]1(CN)CCc2nnsc2O[C@H]1N, C8H14N4OS2**

Frequencies (harmonic, cm-1): 40, 91, 115, 134, 150, 161, 199, 202, 233, 248, 265, 284, 297, 316, 351, 358, 380, 437, 464, 475, 520, 543, 574, 604, 625, 655, 704, 720, 737, 770, 790, 835, 843, 895, 912, 940, 960, 976, 1002, 1022, 1064, 1081, 1114, 1139, 1186, 1211, 1214, 1247, 1262, 1276, 1300, 1334, 1340, 1363, 1370, 1400, 1419, 1428, 1436, 1478, 1487, 1490, 1497, 1520, 1568, 1643, 1670, 2984, 3041, 3043, 3047, 3088, 3089, 3103, 3126, 3139, 3151, 3511, 3537, 3607, 3631
Zero-point energy: 613 kJ/mol
Entropy at 298.15 K (vibrations below 60 cm^-1 counted as 60): 500.9 J/(mol K)
Rotational constants (GHz): 1.078, 0.310, 0.295

29
C8H14N4OS2
C 0.2429 -3.3427 -0.3742
S -1.0812 -2.1941 0.0499
C -0.1739 -0.5930 0.1476
C 1.1124 -0.7448 0.9626
N 0.8395 -1.2358 2.3039
C 0.1292 -0.1380 -1.2863
C 0.9405 1.1479 -1.4472
C 0.2563 2.3658 -0.9178
N 0.2325 3.5160 -1.6514
N -0.3469 4.5151 -1.0784
S -0.9440 4.0896 0.4392
C -0.3603 2.4931 0.3044
O -0.5059 1.5902 1.2848
C -1.1526 0.3165 0.9125
N -2.3854 0.4714 0.2390
H 0.9700 -3.4605 0.4269
H -0.2519 -4.2976 -0.5383
H 0.7498 -3.0583 -1.2938
H 1.5685 0.2398 1.0627
H 1.8094 -1.3650 0.3856
H 0.4466 -2.1675 2.2753
H 1.6859 -1.2646 2.8535
H -0.8114 -0.0500 -1.8324
H 0.6810 -0.9430 -1.7746
H 1.9185 1.0403 -0.9733
H 1.1267 1.3172 -2.5071
H -1.3213 -0.1207 1.8906
H -3.0687 0.9568 0.8001
H -2.3063 0.9158 -0.6639

**CS[C@@]1(CN)CS1, C4H9NS2**

Frequencies (harmonic, cm-1): 72, 123, 175, 182, 201, 261, 283, 346, 369, 417, 587, 668, 737, 758, 863, 890, 930, 953, 978, 992, 1071, 1098, 1119, 1215, 1279, 1351, 1364, 1392, 1472, 1473, 1490, 1496, 1670, 3044, 3056, 3104, 3121, 3137, 3150, 3219, 3494, 3579
Zero-point energy: 342 kJ/mol
Entropy at 298.15 K (vibrations below 60 cm^-1 counted as 60): 385.6 J/(mol K)
Rotational constants (GHz): 1.915, 1.766, 1.190

16
C4H9NS2
C 1.4249 -1.6028 -1.1019
S -0.2588 -1.5085 -0.4741
C -0.1073 -0.0602 0.5568
C -0.0523 1.2770 -0.1683
N -1.2136 1.5695 -0.9888
C -0.8442 -0.1188 1.8411
S 0.9573 -0.2063 2.0275
H 1.4862 -2.5078 -1.7010
H 2.1170 -1.6726 -0.2649
H 1.6686 -0.7467 -1.7258
H 0.0637 2.0611 0.5801
H 0.8372 1.3050 -0.7978
H -2.0442 1.6283 -0.4141
H -1.3674 0.8152 -1.6470
H -1.3689 -1.0317 2.0858
H -1.2981 0.7992 2.1924

**CS[C@@]1(CN)O[C@@H](CC(=O)c2conn2)C[C@@](N)(C(F)(F)F)O1, C11H15F3N4O4S**

Frequencies (harmonic, cm-1): 17, 34, 49, 60, 66, 84, 95, 98, 117, 126, 144, 152, 176, 187, 201, 214, 238, 262, 272, 296, 302, 312, 324, 344, 360, 375, 403, 437, 467, 475, 502, 512, 521, 549, 560, 581, 602, 629, 637, 696, 702, 743, 770, 777, 810, 823, 875, 894, 902, 918, 931, 958, 978, 983, 984, 1000, 1016, 1030, 1060, 1076, 1084, 1106, 1136, 1146, 1156, 1168, 1184, 1205, 1235, 1243, 1253, 1269, 1297, 1312, 1336, 1349, 1350, 1356, 1371, 1391, 1407, 1411, 1437, 1446, 1462, 1471, 1479, 1497, 1507, 1598, 1651, 1686, 1752, 3043, 3058, 3061, 3065, 3069, 3097, 3121, 3129, 3154, 3160, 3291, 3503, 3503, 3586, 3596
Zero-point energy: 741 kJ/mol
Entropy at 298.15 K (vibrations below 60 cm^-1 counted as 60): 661.0 J/(mol K)
Rotational constants (GHz): 0.390, 0.132, 0.118

38
C11H15F3N4O4S
C 3.1809 -1.3591 -0.1468
S 1.8661 -2.5566 -0.4190
C 0.5150 -1.4301 -0.8234
C -0.7558 -2.2729 -1.0281
N -1.2716 -2.9183 0.1598
O 0.3963 -0.5150 0.2300
C -0.4895 0.5706 -0.0439
C -0.5838 1.3568 1.2399
C -1.3310 0.6042 2.3148
O -2.0031 -0.3823 2.0971
C -1.2444 1.1388 3.6838
C -1.8180 0.6771 4.8269
O -1.4874 1.4633 5.8313
N -0.6381 2.4992 5.2583
N -0.5328 2.2665 4.0386
C 0.1003 1.3737 -1.1833
C 0.2841 0.4460 -2.3794
N -0.9940 0.1989 -3.0069
C 1.2861 1.0655 -3.3691
F 1.4497 0.2986 -4.4445
F 2.4842 1.2701 -2.8249
F 0.8268 2.2555 -3.7882
O 0.8981 -0.7727 -2.0356
H 2.9649 -0.7422 0.7199
H 4.0847 -1.9365 0.0317
H 3.3131 -0.7440 -1.0328
H -0.5192 -3.0208 -1.7856
H -1.5242 -1.6299 -1.4512
H -0.5634 -3.5068 0.5783
H -1.5214 -2.2208 0.8501
H -1.4754 0.1890 -0.3171
H 0.4125 1.6134 1.6036
H -1.1059 2.3038 1.0756
H -2.4513 -0.1686 5.0241
H 1.0655 1.7756 -0.8747
H -0.5520 2.2009 -1.4631
H -1.3910 1.0564 -3.3692
H -0.8745 -0.4477 -3.7770

**CS[C@@]1(CN)O[C@H](CC(=O)c2conn2)C[C@](N)(C(F)(F)F)O1, C11H15F3N4O4S**

Frequencies (harmonic, cm-1): 6, 23, 48, 63, 66, 72, 85, 100, 104, 132, 147, 160, 177, 194, 198, 217, 224, 245, 280, 300, 305, 326, 346, 354, 371, 377, 402, 410, 467, 488, 496, 507, 522, 528, 575, 597, 602, 607, 643, 693, 717, 736, 768, 790, 807, 844, 869, 888, 900, 921, 925, 960, 966, 978, 984, 991, 1007, 1011, 1062, 1070, 1104, 1122, 1137, 1147, 1158, 1188, 1208, 1220, 1230, 1237, 1249, 1281, 1287, 1310, 1329, 1340, 1360, 1374, 1380, 1388, 1406, 1418, 1456, 1466, 1473, 1475, 1478, 1483, 1492, 1595, 1677, 1680, 1743, 3032, 3055, 3070, 3072, 3076, 3130, 3133, 3138, 3147, 3157, 3290, 3505, 3518, 3590, 3600
Zero-point energy: 742 kJ/mol
Entropy at 298.15 K (vibrations below 60 cm^-1 counted as 60): 660.5 J/(mol K)
Rotational constants (GHz): 0.408, 0.151, 0.143

38
C11H15F3N4O4S
C -0.3467 -2.8678 -1.0054
S -1.2981 -2.2556 0.3992
C -0.1736 -0.9290 1.0243
C 1.0574 -1.5291 1.7001
N 1.9959 -0.5606 2.2238
O 0.2838 -0.1059 -0.0055
C -0.7207 0.7185 -0.5946
C -0.0134 1.5210 -1.6715
C 0.6362 0.5643 -2.6436
O -0.0215 -0.1486 -3.3755
C 2.1036 0.4770 -2.6605
C 2.9070 -0.3111 -3.4245
O 4.1673 -0.0900 -3.1124
N 4.1391 0.9252 -2.0629
N 2.9460 1.2086 -1.8478
C -1.3232 1.5992 0.4792
C -1.8432 0.7455 1.6312
N -3.1390 0.2175 1.3462
C -1.9741 1.6102 2.8939
F -2.5149 0.9151 3.8957
F -2.7496 2.6679 2.6623
F -0.7907 2.0642 3.3064
O -0.8584 -0.2218 2.0237
H -0.1902 -2.0870 -1.7445
H 0.6035 -3.2890 -0.6885
H -0.9503 -3.6578 -1.4466
H 0.6973 -2.1645 2.5068
H 1.5655 -2.1635 0.9754
H 2.3373 0.0308 1.4774
H 1.5278 0.0430 2.8875
H -1.4757 0.0785 -1.0621
H 0.7229 2.1809 -1.2168
H -0.7485 2.1112 -2.2182
H 2.6892 -1.0341 -4.1895
H -2.1411 2.1980 0.0840
H -0.5423 2.2614 0.8531
H -3.1186 -0.3377 0.5016
H -3.4461 -0.3850 2.0988